## Conformers (calculated, isolated molecules, atoms numbered as in the SMILES, hydrogens last, ±0.1 kcal/mol)

### OC[C@H]1CN(O)CCO1

{"conformer": "1", "shape": "H10-O1-C2-C3 51°; O1-C2-C3-C4 180°; C4-N5-O6-H16 -123°; C2 on C3 equatorial; O6 on N5 equatorial", "energy_above_the_lowest_kcal_per_mol": 0.00}
{"conformer": "2", "shape": "H10-O1-C2-C3 -52°; O1-C2-C3-C4 -62°; C4-N5-O6-H16 -122°; C2 on C3 equatorial; O6 on N5 equatorial", "energy_above_the_lowest_kcal_per_mol": 0.24}
{"conformer": "3", "shape": "H10-O1-C2-C3 -54°; O1-C2-C3-C4 -61°; C4-N5-O6-H16 122°; C2 on C3 equatorial; O6 on N5 axial", "energy_above_the_lowest_kcal_per_mol": 1.28}
{"conformer": "4", "shape": "H10-O1-C2-C3 -180°; O1-C2-C3-C4 63°; C4-N5-O6-H16 -121°; C2 on C3 equatorial; O6 on N5 equatorial", "energy_above_the_lowest_kcal_per_mol": 2.09}
{"conformer": "5", "shape": "H10-O1-C2-C3 40°; O1-C2-C3-C4 -179°; C4-N5-O6-H16 123°; C2 on C3 axial; O6 on N5 equatorial; hydrogen bond O1-H···O9 2.24 Å", "energy_above_the_lowest_kcal_per_mol": 2.25}

### CO[C@H]1Cc2ccc([C@H](Br)Cc3ncccn3)nc2C1

{"conformer": "1", "shape": "C1-O2-C3-C4 173°; C7-C8-C9-Br10 -88°; C8-C9-C11-C12 -61°; C9-C11-C12-N13 -21°", "energy_above_the_lowest_kcal_per_mol": 0.00}
{"conformer": "2", "shape": "C1-O2-C3-C4 168°; C7-C8-C9-Br10 -87°; C8-C9-C11-C12 -60°; C9-C11-C12-N13 157°", "energy_above_the_lowest_kcal_per_mol": 0.01}
{"conformer": "3", "shape": "C1-O2-C3-C4 69°; C7-C8-C9-Br10 -87°; C8-C9-C11-C12 -63°; C9-C11-C12-N13 163°", "energy_above_the_lowest_kcal_per_mol": 0.25}
{"conformer": "4", "shape": "C1-O2-C3-C4 79°; C7-C8-C9-Br10 -86°; C8-C9-C11-C12 -61°; C9-C11-C12-N13 159°", "energy_above_the_lowest_kcal_per_mol": 0.27}
{"conformer": "5", "shape": "C1-O2-C3-C4 168°; C7-C8-C9-Br10 -91°; C8-C9-C11-C12 -175°; C9-C11-C12-N13 51°", "energy_above_the_lowest_kcal_per_mol": 0.33}

### O=C(Nc1csc(CO)c1)c1ncns1

{"conformer": "1", "shape": "O1-C2-N3-C4 -1°; C2-N3-C4-C5 -1°; S6-C7-C8-O9 -55°; C7-C8-O9-H20 -52°; O1-C2-C11-N12 179°", "energy_above_the_lowest_kcal_per_mol": 0.00}
{"conformer": "2", "shape": "O1-C2-N3-C4 0°; C2-N3-C4-C5 176°; S6-C7-C8-O9 -58°; C7-C8-O9-H20 -55°; O1-C2-C11-N12 180°", "energy_above_the_lowest_kcal_per_mol": 0.70}
{"conformer": "3", "shape": "O1-C2-N3-C4 0°; C2-N3-C4-C5 1°; S6-C7-C8-O9 180°; C7-C8-O9-H20 178°; O1-C2-C11-N12 -180°", "energy_above_the_lowest_kcal_per_mol": 1.25}
{"conformer": "4", "shape": "O1-C2-N3-C4 1°; C2-N3-C4-C5 178°; S6-C7-C8-O9 -42°; C7-C8-O9-H20 169°; O1-C2-C11-N12 179°", "energy_above_the_lowest_kcal_per_mol": 1.95}

### O=S(=O)(N[C@H]1CCCCS1)[C@H]1CCCCNC1

{"conformer": "1", "shape": "O1-S2-N4-C5 10°; S2-N4-C5-C6 74°; O1-S2-C11-C12 63°; N4 on C5 axial", "energy_above_the_lowest_kcal_per_mol": 0.00}
{"conformer": "2", "shape": "O1-S2-N4-C5 -24°; S2-N4-C5-C6 96°; O1-S2-C11-C12 175°; N4 on C5 axial", "energy_above_the_lowest_kcal_per_mol": 1.56}
{"conformer": "3", "shape": "O1-S2-N4-C5 -10°; S2-N4-C5-C6 93°; O1-S2-C11-C12 -72°; N4 on C5 axial", "energy_above_the_lowest_kcal_per_mol": 1.62}
{"conformer": "4", "shape": "O1-S2-N4-C5 -4°; S2-N4-C5-C6 102°; O1-S2-C11-C12 52°; N4 on C5 equatorial", "energy_above_the_lowest_kcal_per_mol": 1.81}
{"conformer": "5", "shape": "O1-S2-N4-C5 -139°; S2-N4-C5-C6 82°; O1-S2-C11-C12 64°", "energy_above_the_lowest_kcal_per_mol": 2.74}